Reaction thermochemistry, computed (gas phase, 298.15 K, ±2 kJ/mol):

reaction	type	heat of reaction (kJ/mol)	ΔG (kJ/mol)
CC(Cl)N(C)C + CO ⇌ CN(C)C(Cl)CO + C	reverse of the exchange of groups with methane	-26	-17
CN(C)C(Cl)C(O)Cl + Cl ⇌ CN(C)C(Cl)CO + ClCl	reverse of the chlorination of a saturated carbon	131	128
C=C(Cl)N(C)C + O ⇌ CN(C)C(Cl)CO	reverse of the loss of water	-49	-2
CN(C)C(O)CO + Cl ⇌ CN(C)C(Cl)CO + O	reverse of the exchange of chlorine for hydroxyl	-25	-29
CN(C)C=CO + Cl ⇌ CN(C)C(Cl)CO	reverse of the loss of hydrogen chloride	-62	-17
CN(C)C(Cl)(Cl)CO + Cl ⇌ CN(C)C(Cl)CO + ClCl	reverse of the chlorination of a saturated carbon	105	101
CCO + CN(C)CCl ⇌ CN(C)C(Cl)CO + C	reverse of the exchange of groups with methane	-25	-15
CN(C)C(Cl)C=O + [H][H] ⇌ CN(C)C(Cl)CO	reverse of the loss of hydrogen from the alcohol	-92	-54